Calculated positions (Å) and forces (eV/Å, ±0.009), distorted molecules. Atoms in the order of the SMILES, hydrogens last

## C[S@](=O)CC(=O)OC(=O)CCc1ccccc1

Energy above the relaxed shape: 2.858 eV

atom  x (Å)   y (Å)   z (Å)   Fx (eV/Å)  Fy (eV/Å)  Fz (eV/Å)
C1    1.748   0.359   -1.991  -1.477     -1.895     6.411
S2    2.996   -0.673  -1.094  1.213      4.663      -0.942
O3    2.644   -2.013  -1.361  -1.149     -3.848     -0.210
C4    2.411   -0.231  0.594   4.170      -5.962     0.540
C5    2.459   1.100   0.882   4.254      8.421      -1.177
O6    3.483   1.926   0.809   -4.236     -4.522     0.663
O7    1.247   1.698   0.855   -1.492     0.250      2.067
C8    0.397   1.262   1.957   -2.743     4.627      -6.164
O9    0.697   0.471   2.701   2.109      -4.132     4.567
C10   -1.006  1.856   1.753   0.506      -3.317     -0.268
C11   -2.027  0.645   1.671   -1.409     2.546      -1.706
C12   -1.871  -0.177  0.444   2.976      -2.852     0.866
C13   -2.251  0.177   -0.817  -2.422     2.198      -1.589
C14   -2.067  -0.553  -2.002  1.224      -1.659     2.810
C15   -1.396  -1.779  -1.863  0.543      0.029      -0.055
C16   -0.843  -2.188  -0.633  -0.807     1.490      1.222
C17   -1.073  -1.379  0.566   -1.465     0.230      -5.134
H18   0.762   -0.018  -1.561  1.067      0.721      -0.901
H19   1.871   0.204   -2.937  0.543      -1.204     -5.581
H20   1.955   1.342   -1.756  0.147      2.182      0.608
H21   3.268   -0.795  1.175   -1.716     0.970      -0.816
H22   1.540   -0.815  0.644   -1.446     -0.158     0.543
H23   -1.245  2.421   2.579   -0.527     1.408      1.874
H24   -1.072  2.414   0.872   0.113      0.894      -1.221
H25   -2.002  0.052   2.532   0.201      -0.810     1.310
H26   -3.064  1.083   1.578   0.983      -0.128     0.493
H27   -2.918  1.085   -0.900  0.948      -0.779     0.073
H28   -2.417  -0.261  -2.936  -0.672     0.696      -1.263
H29   -1.216  -2.409  -2.734  -0.097     0.189      0.181
H30   -0.247  -3.103  -0.616  -0.230     0.361      0.251
H31   -0.672  -1.727  1.433   0.891      -0.610     2.550

## O=C(Cc1ccccc1)OCCCl

Energy above the relaxed shape: 1.278 eV

atom  x (Å)   y (Å)   z (Å)   Fx (eV/Å)  Fy (eV/Å)  Fz (eV/Å)
O1    2.208   0.080   -1.141  -0.652     0.853      0.422
C2    1.132   0.654   -1.249  1.105      -2.449     -1.206
C3    -0.036  -0.026  -1.974  1.656      -2.764     1.935
C4    -0.805  -0.875  -0.930  -0.292     2.671      0.685
C5    -1.596  -0.142  -0.016  -1.172     -0.351     2.459
C6    -2.237  -0.830  1.134   1.729      -0.750     -3.724
C7    -2.072  -2.238  1.145   0.194      1.108      -1.269
C8    -1.336  -2.962  0.163   0.696      1.026      1.355
C9    -0.604  -2.235  -0.779  -1.465     0.014      0.489
O10   0.860   1.861   -0.822  -0.215     0.704      1.054
C11   1.886   2.484   0.059   -3.982     0.672      -1.775
C12   1.844   1.979   1.384   0.476      -2.822     2.883
Cl13  0.395   2.415   2.285   -0.702     0.043      0.042
H14   -0.600  0.739   -2.362  -1.678     1.304      -1.338
H15   0.359   -0.801  -2.668  -0.079     1.224      -0.033
H16   -1.704  0.982   -0.044  0.255      -1.460     -0.348
H17   -2.931  -0.348  1.796   0.176      0.250      0.243
H18   -2.605  -2.743  1.887   -0.557     -1.014     1.055
H19   -1.123  -4.026  0.310   -0.423     0.424      -0.208
H20   0.029   -2.717  -1.458  0.872      -0.771     -0.849
H21   1.555   3.490   -0.006  0.233      1.032      0.087
H22   2.741   2.303   -0.421  3.685      -0.435     -1.494
H23   2.628   2.347   2.028   0.504      0.297      -0.331
H24   1.964   0.855   1.412   -0.364     1.192      -0.140